Conformers of CC(C)(C)[C@H]1CCC[C@H]2[C@@H](C(=O)O)CCC[C@@]21OCCCCO, computed (gas phase, atoms numbered as in the SMILES, hydrogens last, from a machine-learned potential, ±0.004 eV)

conformer	shape	relative energy (eV)
1	C1-C2-C5-C6 -40°; C9-C10-C11-O12 -124°; C10-C11-O13-H42 -7°; C16-C17-O18-C19 -40°; C17-O18-C19-C20 169°; hydrogen bond O13-H···O18 1.71 Å	0.000
2	C1-C2-C5-C6 -172°; C9-C10-C11-O12 -125°; C10-C11-O13-H42 -8°; C16-C17-O18-C19 -36°; C17-O18-C19-C20 -155°; hydrogen bond O13-H···O18 1.73 Å	0.014
3	C1-C2-C5-C6 -48°; C9-C10-C11-O12 -76°; C10-C11-O13-H42 180°; C16-C17-O18-C19 -17°; C17-O18-C19-C20 -175°	0.106
4	C1-C2-C5-C6 156°; C9-C10-C11-O12 89°; C10-C11-O13-H42 -180°; C16-C17-O18-C19 152°; C17-O18-C19-C20 174°; hydrogen bond O23-H···O18 1.78 Å	0.106
5	C1-C2-C5-C6 162°; C9-C10-C11-O12 105°; C10-C11-O13-H42 178°; C16-C17-O18-C19 -56°; C17-O18-C19-C20 159°	0.159